## Geometry of CC(=O)N[C@H]1CCC[C@@H]2CC[C@]2(C)C1, C12H21NO (calculated, gas phase, Å, at the energy minimum)

Rotational constants (GHz): 1.071, 0.478, 0.403

35
CC(=O)N[C@H]1CCC[C@@H]2CC[C@]2(C)C1 C12H21NO
C -2.53 2.63 2.68
C -1.67 2.09 1.57
O -1.69 2.57 0.44
N -0.85 1.06 1.89
C 0.01 0.43 0.90
C 1.14 -0.27 1.63
C 2.33 -0.69 0.77
C 2.03 -1.66 -0.37
C 1.21 -1.12 -1.53
C 1.44 0.31 -2.08
C -0.09 0.47 -2.24
C -0.31 -0.81 -1.39
C -1.21 -1.86 -2.01
C -0.82 -0.51 0.02
H -2.28 3.68 2.84
H -2.41 2.09 3.62
H -3.57 2.59 2.36
H -0.89 0.67 2.82
H 0.40 1.25 0.29
H 0.74 -1.15 2.14
H 1.51 0.41 2.41
H 2.81 0.20 0.37
H 3.06 -1.15 1.43
H 1.52 -2.54 0.04
H 2.98 -2.02 -0.76
H 1.31 -1.83 -2.36
H 1.85 0.99 -1.34
H 2.04 0.39 -2.98
H -0.53 1.38 -1.85
H -0.42 0.32 -3.27
H -0.93 -2.05 -3.05
H -1.15 -2.80 -1.47
H -2.26 -1.53 -2.00
H -1.81 -0.06 -0.10
H -0.96 -1.45 0.57